**Calculated bond strengths (isolated molecules, 298.15 K, some bonds left out, ±2 kJ/mol)**

Oc1cc(-c2ccccc2)no1:

bond: radicals formed | bond dissociation enthalpy (kJ/mol)
C-C: Oc1c[c]no1 + phenyl radical, [c]1ccccc1 | 513.2
C-H: Oc1[c]c(-c2ccccc2)no1 + hydrogen atom, [H] | 510.9
C-O: hydroxyl radical, [OH] + [c]1cc(-c2ccccc2)no1 | 497.1
C-H: Oc1cc(-c2cc[c]cc2)no1 + hydrogen atom, [H] | 472.6
C-H: Oc1cc(-c2c[c]ccc2)no1 + hydrogen atom, [H] | 472.0
C-H: Oc1cc(-c2[c]cccc2)no1 + hydrogen atom, [H] | 471.0
O-H: [O]c1cc(-c2ccccc2)no1 + hydrogen atom, [H] | 325.0

Oc1cc(C(F)(F)F)no1:

C-H: Oc1[c]c(C(F)(F)F)no1 + hydrogen atom, [H] | 519.7
C-F: Oc1cc([C](F)F)no1 + fluorine atom, [F] | 507.7
C-O: hydroxyl radical, [OH] + FC(F)(F)c1c[c]on1 | 501.1
C-C: Oc1c[c]no1 + F[C](F)F | 456.8
O-H: [O]c1cc(C(F)(F)F)no1 + hydrogen atom, [H] | 333.9

Oc1cc(Cc2ccccc2)no1:

C-H: Oc1[c]c(Cc2ccccc2)no1 + hydrogen atom, [H] | 513.7
C-O: hydroxyl radical, [OH] + [c]1cc(Cc2ccccc2)no1 | 495.7
C-H: Oc1cc(Cc2cc[c]cc2)no1 + hydrogen atom, [H] | 472.5
C-H: Oc1cc(Cc2[c]cccc2)no1 + hydrogen atom, [H] | 471.4
C-H: Oc1cc(Cc2c[c]ccc2)no1 + hydrogen atom, [H] | 471.2
C-C: Oc1c[c]no1 + benzyl radical, [CH2]c1ccccc1 | 404.1
C-C: [CH2]c1cc(O)on1 + phenyl radical, [c]1ccccc1 | 394.4
C-H: Oc1cc([CH]c2ccccc2)no1 + hydrogen atom, [H] | 349.2
O-H: [O]c1cc(Cc2ccccc2)no1 + hydrogen atom, [H] | 327.0

Oc1cc(O)on1:

C-H: Oc1[c]c(O)on1 + hydrogen atom, [H] | 518.0
C-O: Oc1c[c]on1 + hydroxyl radical, [OH] | 499.2
C-O: hydroxyl radical, [OH] + Oc1c[c]no1 | 490.7
O-H: [O]c1cc(O)on1 + hydrogen atom, [H] | 386.2
O-H: [O]c1cc(O)no1 + hydrogen atom, [H] | 327.4

Oc1ccon1:

C-H: Oc1[c]con1 + hydrogen atom, [H] | 512.5
C-H: Oc1c[c]on1 + hydrogen atom, [H] | 495.6
C-O: hydroxyl radical, [OH] + [c]1ccon1 | 490.8
O-H: [O]c1ccon1 + hydrogen atom, [H] | 391.5

Sc1cc(Cc2ccccc2)no1:

C-H: Sc1[c]c(Cc2ccccc2)no1 + hydrogen atom, [H] | 510.5
C-H: Sc1cc(Cc2cc[c]cc2)no1 + hydrogen atom, [H] | 472.7
C-H: Sc1cc(Cc2[c]cccc2)no1 + hydrogen atom, [H] | 471.6
C-H: Sc1cc(Cc2c[c]ccc2)no1 + hydrogen atom, [H] | 471.4
C-S: sulfanyl radical, [SH] + [c]1cc(Cc2ccccc2)no1 | 388.7
C-H: Sc1cc([CH]c2ccccc2)no1 + hydrogen atom, [H] | 354.5
S-H: [S]c1cc(Cc2ccccc2)no1 + hydrogen atom, [H] | 328.0